Conformers (computed, isolated molecules, atoms numbered as in the SMILES, hydrogens last, machine-learned potential, ±0.4 kJ/mol)

CSCNC(=O)NCS:

conformer	shape	energy above the lowest (kJ/mol)
1	C1-S2-C3-N4 -66°; S2-C3-N4-C5 99°; C3-N4-C5-O6 15°; N4-C5-N7-C8 169°; C5-N7-C8-S9 -71°	0.00
2	C1-S2-C3-N4 56°; S2-C3-N4-C5 76°; C3-N4-C5-O6 163°; N4-C5-N7-C8 -171°; C5-N7-C8-S9 72°	1.66
3	C1-S2-C3-N4 -80°; S2-C3-N4-C5 -129°; C3-N4-C5-O6 -12°; N4-C5-N7-C8 167°; C5-N7-C8-S9 -73°	12.70
4	C1-S2-C3-N4 58°; S2-C3-N4-C5 80°; C3-N4-C5-O6 159°; N4-C5-N7-C8 -173°; C5-N7-C8-S9 -168°	13.09
5	C1-S2-C3-N4 -66°; S2-C3-N4-C5 110°; C3-N4-C5-O6 2°; N4-C5-N7-C8 27°; C5-N7-C8-S9 -82°	13.51

N#CCNC(=O)NCC1CC1:

conformer	shape	energy above the lowest (kJ/mol)
1	C2-C3-N4-C5 -80°; C3-N4-C5-O6 -13°; N4-C5-N7-C8 171°; C5-N7-C8-C9 175°; N7-C8-C9-C10 81°	0.00
2	C2-C3-N4-C5 -174°; C3-N4-C5-O6 11°; N4-C5-N7-C8 -169°; C5-N7-C8-C9 77°; N7-C8-C9-C10 152°	0.69
3	C2-C3-N4-C5 -175°; C3-N4-C5-O6 11°; N4-C5-N7-C8 -171°; C5-N7-C8-C9 -174°; N7-C8-C9-C10 -82°	1.61
4	C2-C3-N4-C5 87°; C3-N4-C5-O6 16°; N4-C5-N7-C8 174°; C5-N7-C8-C9 -105°; N7-C8-C9-C10 -82°	1.76
5	C2-C3-N4-C5 -91°; C3-N4-C5-O6 -17°; N4-C5-N7-C8 -176°; C5-N7-C8-C9 -166°; N7-C8-C9-C10 -81°	2.09

NC(=O)CNC(=O)NCc1ccccc1:

conformer	shape	energy above the lowest (kJ/mol)
1	H16-N1-C2-O3 -173°; N1-C2-C4-N5 -71°; C2-C4-N5-C6 80°; C4-N5-C6-O7 4°; N5-C6-N8-C9 -170°; hydrogen bond N1-H···O7 2.02 Å	0.00
2	H16-N1-C2-O3 -176°; N1-C2-C4-N5 -68°; C2-C4-N5-C6 80°; C4-N5-C6-O7 5°; N5-C6-N8-C9 -19°; hydrogen bond N1-H···O7 2.00 Å	0.28
3	H16-N1-C2-O3 -177°; N1-C2-C4-N5 -66°; C2-C4-N5-C6 86°; C4-N5-C6-O7 -8°; N5-C6-N8-C9 19°; hydrogen bond N1-H···O7 2.00 Å	2.32
4	H16-N1-C2-O3 6°; N1-C2-C4-N5 68°; C2-C4-N5-C6 -82°; C4-N5-C6-O7 0°; N5-C6-N8-C9 -166°; hydrogen bond N1-H···O7 2.01 Å	3.09
5	H16-N1-C2-O3 6°; N1-C2-C4-N5 -172°; C2-C4-N5-C6 -155°; C4-N5-C6-O7 -11°; N5-C6-N8-C9 168°	8.52

NCCNC(=O)NCC(=O)O:

conformer	shape	energy above the lowest (kJ/mol)
1	H12-N1-C2-C3 85°; N1-C2-C3-N4 -58°; C2-C3-N4-C5 99°; C3-N4-C5-O6 159°; N4-C5-N7-C8 -179°; hydrogen bond N7-H···N1 2.07 Å; hydrogen bond O11-H···O6 1.73 Å	0.00
2	H12-N1-C2-C3 -81°; N1-C2-C3-N4 -81°; C2-C3-N4-C5 89°; C3-N4-C5-O6 156°; N4-C5-N7-C8 -170°; hydrogen bond N7-H···N1 1.93 Å; hydrogen bond O11-H···O6 1.73 Å	5.19
3	H12-N1-C2-C3 72°; N1-C2-C3-N4 57°; C2-C3-N4-C5 173°; C3-N4-C5-O6 -10°; N4-C5-N7-C8 168°	14.38
4	H12-N1-C2-C3 -50°; N1-C2-C3-N4 -58°; C2-C3-N4-C5 93°; C3-N4-C5-O6 6°; N4-C5-N7-C8 -167°	14.93
5	H12-N1-C2-C3 60°; N1-C2-C3-N4 62°; C2-C3-N4-C5 86°; C3-N4-C5-O6 -10°; N4-C5-N7-C8 169°	15.87

NCCNC(=O)NCCO:

conformer	shape	energy above the lowest (kJ/mol)
1	H11-N1-C2-C3 167°; N1-C2-C3-N4 47°; C2-C3-N4-C5 -85°; C3-N4-C5-O6 -22°; N4-C5-N7-C8 -16°; hydrogen bond N4-H···O10 2.23 Å; hydrogen bond O10-H···N1 1.92 Å	0.00
2	H11-N1-C2-C3 69°; N1-C2-C3-N4 -61°; C2-C3-N4-C5 -86°; C3-N4-C5-O6 5°; N4-C5-N7-C8 -179°; hydrogen bond O10-H···O6 1.86 Å	18.24
3	H11-N1-C2-C3 169°; N1-C2-C3-N4 -56°; C2-C3-N4-C5 176°; C3-N4-C5-O6 -165°; N4-C5-N7-C8 167°; hydrogen bond O10-H···O6 1.83 Å	18.42
4	H11-N1-C2-C3 54°; N1-C2-C3-N4 59°; C2-C3-N4-C5 -102°; C3-N4-C5-O6 3°; N4-C5-N7-C8 -178°; hydrogen bond O10-H···O6 1.87 Å	19.71
5	H11-N1-C2-C3 -57°; N1-C2-C3-N4 61°; C2-C3-N4-C5 84°; C3-N4-C5-O6 -6°; N4-C5-N7-C8 179°; hydrogen bond O10-H···O6 1.86 Å	21.48

NCCNC(=O)NCF:

conformer	shape	energy above the lowest (kJ/mol)
1	H10-N1-C2-C3 76°; N1-C2-C3-N4 57°; C2-C3-N4-C5 104°; C3-N4-C5-O6 13°; N4-C5-N7-C8 -165°	0.00
2	H10-N1-C2-C3 163°; N1-C2-C3-N4 -59°; C2-C3-N4-C5 -89°; C3-N4-C5-O6 -14°; N4-C5-N7-C8 -165°	0.58
3	H10-N1-C2-C3 161°; N1-C2-C3-N4 57°; C2-C3-N4-C5 78°; C3-N4-C5-O6 7°; N4-C5-N7-C8 0°	4.11
4	H10-N1-C2-C3 -65°; N1-C2-C3-N4 60°; C2-C3-N4-C5 76°; C3-N4-C5-O6 6°; N4-C5-N7-C8 -2°	7.00
5	H10-N1-C2-C3 -57°; N1-C2-C3-N4 -178°; C2-C3-N4-C5 84°; C3-N4-C5-O6 -3°; N4-C5-N7-C8 5°	9.63